**Calculated effects of one substituent (isolated molecules, 298.15 K, ±2 kJ/mol)**

**Bond dissociation enthalpy**

substituent     molecule                    product                             bond dissociation enthalpy (kJ/mol)
cyclopropyl     CC(=O)N1CCOC(C2CC2)C1       CC(=O)N1CCO[C](C2CC2)C1 + [H]       395.7
ethyl           CCC1CN(C(C)=O)CCO1          CC[C]1CN(C(C)=O)CCO1 + [H]          402.6
hydroxy         CC(=O)N1CCOC(O)C1           CC(=O)N1CCO[C](O)C1 + [H]           399.7
methylthio      CSC1CN(C(C)=O)CCO1          CS[C]1CN(C(C)=O)CCO1 + [H]          390.4
benzyl          CC(=O)N1CCOC(Cc2ccccc2)C1   CC(=O)N1CCO[C](Cc2ccccc2)C1 + [H]   401.5
tert-butyl      CC(=O)N1CCOC(C(C)(C)C)C1    CC(=O)N1CCO[C](C(C)(C)C)C1 + [H]    401.3
methylsulfonyl  CC(=O)N1CCOC(S(C)(=O)=O)C1  CC(=O)N1CCO[C](S(C)(=O)=O)C1 + [H]  398.2
isopropyl       CC(=O)N1CCOC(C(C)C)C1       CC(=O)N1CCO[C](C(C)C)C1 + [H]       402.5

**Oxime formation with NO**

substituent      molecule                                  product                                        reaction enthalpy (kJ/mol)
nitro            O=C(C[N+](=O)[O-])c1cccc([N+](=O)[O-])c1  O=[N+]([O-])CC(=NO)c1cccc([N+](=O)[O-])c1 + O  -51.6
mercapto         O=C(CS)c1cccc([N+](=O)[O-])c1             O=[N+]([O-])c1cccc(C(CS)=NO)c1 + O             -45.4
dimethylamino    CN(C)CC(=O)c1cccc([N+](=O)[O-])c1         CN(C)CC(=NO)c1cccc([N+](=O)[O-])c1 + O         -46.1
tert-butyl       CC(C)(C)CC(=O)c1cccc([N+](=O)[O-])c1      CC(C)(C)CC(=NO)c1cccc([N+](=O)[O-])c1 + O      -46.8
acetamido        CC(=O)NCC(=O)c1cccc([N+](=O)[O-])c1       CC(=O)NCC(=NO)c1cccc([N+](=O)[O-])c1 + O       -46.2
acetoxy          CC(=O)OCC(=O)c1cccc([N+](=O)[O-])c1       CC(=O)OCC(=NO)c1cccc([N+](=O)[O-])c1 + O       -44.6
hydroxy          O=C(CO)c1cccc([N+](=O)[O-])c1             O=[N+]([O-])c1cccc(C(CO)=NO)c1 + O             -33.6
trifluoromethyl  O=C(CC(F)(F)F)c1cccc([N+](=O)[O-])c1      O=[N+]([O-])c1cccc(C(CC(F)(F)F)=NO)c1 + O      -50.1

**Proton affinity**

substituent      molecule                     product                          proton affinity (kJ/mol)
methoxymethyl    COCCC(=O)OC(C)CCCl           COCCC(=[OH+])OC(C)CCCl           903.2
H                CC(=O)OC(C)CCCl              CC(=[OH+])OC(C)CCCl              850.2
dihydroxyboryl   CC(CCCl)OC(=O)CB(O)O         CC(CCCl)OC(=[OH+])CB(O)O         878.2
trifluoromethyl  CC(CCCl)OC(=O)CC(F)(F)F      CC(CCCl)OC(=[OH+])CC(F)(F)F      821.6
formyl           CC(CCCl)OC(=O)CC=O           CC(CCCl)OC(=[OH+])CC=O           868.6
nitro            CC(CCCl)OC(=O)C[N+](=O)[O-]  CC(CCCl)OC(=[OH+])C[N+](=O)[O-]  831.8